# Bonds broken and formed (computed, isolated molecules, 298.15 K, bond dissociation enthalpies in kJ/mol, ±2 kJ/mol)

O=C1OCCC1Br + chlorine, ClCl -> O=C1OCCC1(Cl)Br + hydrogen chloride, Cl
Broken: C-H in O=C1OCCC1Br 387.4, Cl-Cl in chlorine, ClCl 242.0
Formed: C-Cl in O=C1OCCC1(Cl)Br 300.3, H-Cl in hydrogen chloride, Cl 431.1
ΔH = 629.4 - 731.4 = -102.0 kJ/mol

NCC(N)C(=O)OCC(F)(F)F + methane, C -> CC(N)CN + O=COCC(F)(F)F
Broken: C-C in NCC(N)C(=O)OCC(F)(F)F 365.1, C-H in methane, C 438.0
Formed: C-C in CC(N)CN 344.9, C-H in O=COCC(F)(F)F 419.8
ΔH = 803.1 - 764.7 = 38.4 kJ/mol